Computed positions (Å) and forces (kcal/mol/Å, ±0.2), distorted molecules. Atoms in the order of the SMILES, hydrogens last

# COC/C=C\[C@H](C=O)N(C)C

Energy above the relaxed shape: 44.2 kcal/mol

Positions:
C1 -1.817 -1.482 3.532
O2 -0.577 -0.990 3.170
C3 -0.371 -1.149 1.712
C4 1.038 -0.619 1.461
C5 1.308 -0.097 0.134
C6 0.309 0.126 -0.959
C7 0.291 -1.192 -1.600
O8 -0.568 -2.098 -1.530
N9 0.792 1.171 -1.850
C10 0.005 1.297 -2.968
C11 0.979 2.426 -1.195
H12 -1.907 -2.517 3.377
H13 -2.657 -0.835 3.090
H14 -1.843 -1.383 4.686
H15 -0.533 -2.149 1.409
H16 -1.213 -0.605 1.200
H17 1.736 -0.896 2.117
H18 2.345 0.066 -0.043
H19 -0.690 0.200 -0.628
H20 1.111 -1.365 -2.359
H21 -0.101 0.367 -3.552
H22 -1.105 1.580 -2.711
H23 0.313 2.060 -3.699
H24 1.357 3.085 -1.831
H25 1.609 2.364 -0.332
H26 -0.116 2.767 -0.815

Forces:
C1 -24.7 54.0 62.0
O2 19.6 -7.1 -45.9
C3 -5.0 57.9 46.1
C4 -94.3 31.6 -172.5
C5 -13.5 -34.6 124.0
C6 34.0 1.5 9.1
C7 -16.5 -80.6 -71.6
O8 36.6 55.9 16.7
N9 38.3 -28.1 29.6
C10 -86.5 8.3 -57.1
C11 -100.6 -42.4 79.2
H12 -9.8 -32.6 -18.9
H13 21.0 -27.9 11.4
H14 -5.7 1.8 -41.1
H15 6.9 -33.3 -2.7
H16 22.8 -0.2 6.7
H17 64.1 -14.6 53.5
H18 12.3 8.4 -14.4
H19 -31.6 23.3 19.3
H20 -4.6 4.7 19.1
H21 5.9 3.7 8.3
H22 33.2 -6.1 -5.3
H23 7.4 -3.5 12.5
H24 32.7 67.5 -63.5
H25 6.8 -5.3 10.4
H26 51.2 -2.6 -14.7

# CC(=O)OC1CC1

Energy above the relaxed shape: 42.3 kcal/mol

Positions:
C1 -1.395 -0.140 2.319
C2 -1.117 0.149 0.831
O3 -1.918 0.945 0.043
O4 -0.076 -0.456 0.393
C5 0.231 -0.338 -1.008
C6 1.711 -0.591 -1.471
C7 1.115 0.813 -1.304
H8 -2.390 0.288 2.421
H9 -1.341 -1.140 2.489
H10 -0.590 0.445 2.707
H11 -0.612 -0.326 -1.651
H12 2.307 -0.785 -0.525
H13 1.853 -1.077 -2.399
H14 1.067 1.294 -2.319
H15 1.567 1.357 -0.552

Forces:
C1 -13.1 80.0 -77.7
C2 -136.6 91.7 -73.6
O3 101.8 -98.5 98.6
O4 37.7 -31.4 -28.4
C5 34.6 36.3 3.7
C6 -38.8 11.9 95.3
C7 15.8 -17.3 -90.0
H8 6.0 -1.1 17.8
H9 6.7 -61.8 16.8
H10 4.3 3.9 31.4
H11 -15.2 -19.3 -6.1
H12 -9.3 -11.7 -41.8
H13 8.6 -6.0 -12.1
H14 -14.0 -1.9 34.4
H15 11.5 25.2 31.7

# O=N[C@H](Cc1cccs1)OC(F)(F)F

Energy above the relaxed shape: 6.7 kcal/mol

Positions:
O1 -2.685 2.006 -1.631
N2 -1.514 2.208 -1.463
C3 -0.838 1.209 -0.562
C4 0.184 0.450 -1.338
C5 1.153 -0.306 -0.555
C6 1.039 -1.634 -0.251
C7 2.057 -2.088 0.631
C8 2.921 -1.094 0.985
S9 2.507 0.392 0.243
O10 -1.719 0.231 -0.070
C11 -2.230 0.461 1.155
F12 -2.785 1.670 1.258
F13 -3.147 -0.452 1.396
F14 -1.295 0.386 2.104
H15 -0.399 1.802 0.244
H16 -0.262 -0.103 -2.130
H17 0.785 1.299 -1.933
H18 0.248 -2.257 -0.641
H19 2.143 -3.104 0.984
H20 3.783 -1.155 1.628

Forces:
O1 2.3 -0.4 1.1
N2 0.2 0.0 -3.0
C3 -10.3 -8.8 10.2
C4 54.9 87.6 -51.1
C5 1.3 -22.7 15.7
C6 4.8 -1.8 3.4
C7 0.5 -1.6 -0.3
C8 -0.5 -0.2 -0.3
S9 -1.7 2.2 -1.5
O10 -11.0 1.2 9.5
C11 -1.3 -0.3 -1.5
F12 0.2 0.1 0.3
F13 -0.5 -0.6 0.6
F14 0.3 0.1 0.2
H15 0.9 -0.4 -1.0
H16 -13.1 -17.4 -7.8
H17 -26.8 -37.2 25.3
H18 -0.3 0.5 0.3
H19 0.3 -0.3 0.2
H20 -0.2 0.1 -0.4

# C1=C[C@H](Cc2ccccc2)C1

Energy above the relaxed shape: 12.7 kcal/mol

Positions:
C1 1.267 -2.876 -1.069
C2 0.505 -1.786 -1.235
C3 0.207 -1.636 0.245
C4 0.731 -0.372 0.916
C5 -0.035 0.845 0.476
C6 0.411 1.625 -0.591
C7 -0.330 2.717 -1.035
C8 -1.531 3.043 -0.415
C9 -1.985 2.273 0.651
C10 -1.240 1.185 1.091
C11 1.086 -2.917 0.434
H12 1.811 -3.514 -1.752
H13 0.203 -1.207 -2.096
H14 -0.843 -1.786 0.506
H15 0.659 -0.484 2.000
H16 1.789 -0.256 0.668
H17 1.345 1.375 -1.077
H18 0.031 3.310 -1.863
H19 -2.224 4.057 -0.829
H20 -2.917 2.521 1.139
H21 -1.598 0.589 1.922
H22 0.553 -3.784 0.821
H23 1.987 -2.755 1.027

Forces:
C1 0.0 -0.3 -0.2
C2 0.0 0.2 0.0
C3 0.3 0.1 -0.2
C4 0.1 0.2 0.3
C5 0.5 -0.2 0.3
C6 -2.0 0.3 0.8
C7 -1.8 4.0 -2.4
C8 -45.6 67.1 -28.0
C9 -4.6 4.3 -0.3
C10 0.9 -0.3 -0.9
C11 0.3 0.4 -0.4
H12 -0.3 0.2 0.3
H13 0.0 -0.2 0.1
H14 -0.1 -0.2 -0.1
H15 -0.2 0.0 0.0
H16 -0.3 -0.1 0.1
H17 0.4 0.1 -0.1
H18 0.2 -0.1 0.1
H19 51.6 -75.4 30.9
H20 0.6 -0.3 0.1
H21 -0.1 0.5 -0.3
H22 -0.1 -0.3 0.3
H23 0.0 0.1 -0.2

# C=CO[C@H](C#N)/C=C\c1ccco1

Energy above the relaxed shape: 25.0 kcal/mol

Positions:
C1 1.171 -2.082 -2.617
C2 0.876 -2.912 -1.619
O3 0.589 -2.593 -0.325
C4 0.540 -1.215 -0.012
C5 1.899 -0.628 -0.013
N6 2.955 -0.156 0.009
C7 -0.081 -1.110 1.352
C8 -0.714 -0.041 1.850
C9 -0.933 1.241 1.227
C10 -1.593 2.348 1.675
C11 -1.478 3.333 0.649
C12 -0.757 2.757 -0.343
O13 -0.415 1.483 -0.014
H14 1.251 -1.013 -2.511
H15 1.367 -2.509 -3.588
H16 0.834 -3.983 -1.748
H17 -0.051 -0.682 -0.758
H18 0.030 -1.997 1.958
H19 -1.113 -0.112 2.853
H20 -2.095 2.439 2.622
H21 -1.989 4.633 0.652
H22 -0.411 3.101 -1.300

Forces:
C1 0.2 -0.2 -1.2
C2 -0.2 -0.8 0.3
O3 0.1 0.2 0.4
C4 0.1 -0.5 -0.2
C5 1.8 0.9 0.2
N6 -1.6 -0.7 -0.1
C7 -0.2 0.6 -0.4
C8 -0.4 1.0 0.0
C9 0.3 -0.6 0.0
C10 -3.2 3.8 3.2
C11 -38.6 96.5 1.5
C12 0.1 6.3 -5.0
O13 -0.7 0.7 1.1
H14 0.0 0.4 0.0
H15 -0.1 0.2 0.5
H16 0.0 0.3 0.1
H17 -0.2 0.2 -0.1
H18 0.0 -0.6 0.3
H19 0.1 0.0 -0.1
H20 0.1 -0.1 -0.2
H21 42.6 -107.5 -0.8
H22 -0.2 -0.1 0.5

# O=C(O)C[C@H](F)Cl

Energy above the relaxed shape: 103.4 kcal/mol

Positions:
O1 0.014 0.598 1.808
C2 -0.630 0.406 0.529
O3 -1.872 0.934 0.507
C4 -0.160 -0.229 -0.543
C5 1.290 -0.570 -0.523
F6 1.566 0.789 -0.873
Cl7 1.624 -1.535 -1.782
H8 -1.955 1.301 1.547
H9 -0.764 -1.336 -0.378
H10 -0.825 0.186 -1.180
H11 1.719 -0.640 0.415

Forces:
O1 -68.7 -30.5 -164.6
C2 8.8 109.6 324.6
O3 15.4 15.9 71.4
C4 -30.4 -199.1 25.8
C5 -71.1 126.9 -33.8
F6 60.3 17.2 -9.9
Cl7 38.4 -60.8 -53.1
H8 12.0 -32.4 -89.2
H9 26.9 55.6 -7.9
H10 -8.7 23.9 -104.2
H11 17.2 -26.4 40.9

# O=Cc1cc([SiH3])[nH]n1

Energy above the relaxed shape: 93.9 kcal/mol

Positions:
O1 2.988 -1.420 0.972
C2 2.443 -1.694 -0.099
C3 1.155 -0.923 -0.139
C4 0.486 -0.027 0.563
C5 -0.595 0.449 0.053
Si6 -2.024 1.661 0.258
N7 -0.618 -0.318 -1.048
N8 0.457 -1.345 -1.183
H9 2.630 -2.390 -0.943
H10 1.142 0.627 1.524
H11 -1.162 3.029 0.470
H12 -2.804 1.331 1.616
H13 -3.004 1.571 -0.627
H14 -1.415 -0.204 -1.850

Forces:
O1 44.9 -42.8 -35.3
C2 -43.8 65.6 88.9
C3 36.0 -114.0 -95.0
C4 166.9 122.0 245.5
C5 -84.9 2.3 -74.7
Si6 86.3 32.6 131.2
N7 -81.2 -62.2 -144.0
N8 -83.6 95.5 -12.7
H9 13.0 4.8 14.3
H10 -52.3 -54.7 -62.9
H11 -35.7 -32.8 -11.6
H12 23.6 9.2 -31.5
H13 -53.2 -3.6 -72.3
H14 63.9 -21.8 60.1

# CC[C@H](NF)C(=O)O

Energy above the relaxed shape: 94.4 kcal/mol

Positions:
C1 0.406 1.399 -1.380
C2 -0.540 0.248 -0.868
C3 -0.046 -0.821 0.043
N4 -0.933 -1.727 0.284
F5 -0.591 -2.750 1.131
C6 0.398 -0.139 1.355
O7 -0.388 0.305 2.143
O8 1.573 0.069 1.535
H9 0.093 2.040 -2.022
H10 1.286 0.934 -1.796
H11 0.583 1.864 -0.458
H12 -1.444 0.797 -0.597
H13 -0.791 -0.246 -1.904
H14 0.859 -1.280 -0.430
H15 -1.787 -1.083 0.840
H16 1.874 0.452 2.163

Forces:
C1 49.8 -134.6 114.7
C2 -35.9 17.0 -128.2
C3 173.1 82.4 6.7
N4 -237.7 -26.9 16.0
F5 25.0 -0.8 20.9
C6 -130.1 7.7 -7.4
O7 -57.5 -1.1 17.8
O8 81.2 -172.4 -304.7
H9 -68.0 84.4 -92.6
H10 13.4 1.5 4.0
H11 28.4 32.4 22.3
H12 -4.2 -15.5 16.4
H13 -1.7 6.3 48.7
H14 -9.5 8.4 7.3
H15 61.7 -64.1 -33.8
H16 112.1 175.2 291.9